# Geometry, calculated (gas phase, Å, at the energy minimum)

21
C9H10OS
C 1.096 1.855 -0.061
C -0.604 -0.706 0.216
C -1.304 -1.909 0.236
H -0.171 3.149 2.604
H 1.532 3.260 2.110
C 0.504 3.179 1.755
H 1.285 -1.245 -2.544
C 0.340 -0.452 -0.786
H -0.787 0.039 0.974
C 0.560 -1.431 -1.763
C -0.141 -2.628 -1.739
H 0.040 -3.375 -2.499
C -1.075 -2.876 -0.742
O 0.313 1.968 1.039
H 1.795 0.862 -1.703
H 0.263 4.039 1.130
H -1.620 -3.810 -0.721
S -2.507 -2.274 1.476
C 1.109 0.787 -0.871
H 1.739 2.703 -0.267
H -2.368 -1.133 2.157

Structure: CO/C=C\c1cccc(S)c1

13
C4H6Cl2O
C -0.067 1.430 -1.618
H 1.320 -2.152 1.824
H 0.610 2.280 -1.590
C -0.532 -0.042 0.306
C -0.177 -1.067 1.324
H -1.542 0.342 0.369
Cl 0.036 0.779 -3.288
O 1.134 -1.468 1.177
H -1.087 1.772 -1.474
Cl -0.451 -0.350 2.979
C 0.313 0.390 -0.628
H -0.872 -1.905 1.301
H 1.316 -0.010 -0.682

Structure: O[C@@H](Cl)/C=C/CCl

27
C9H16Si2
C -0.481 -0.244 -2.304
H -0.763 1.098 -5.149
C 0.013 -0.003 0.067
Si 0.429 1.493 -4.372
H 0.649 0.165 4.014
C -0.595 -0.689 -0.993
H -2.540 -1.316 1.597
C 0.527 -2.351 1.936
C 0.740 1.150 -0.246
H 1.222 1.714 0.543
H -0.973 -0.798 -3.094
H 1.419 2.504 -1.758
H 0.578 2.962 -4.395
H 1.619 0.896 -5.012
C 0.855 1.600 -1.558
H -1.172 -1.585 -0.796
H 0.428 -2.752 2.946
C -1.987 -0.657 2.269
H 0.006 -3.027 1.256
H 1.585 -2.362 1.669
H -2.135 -1.020 3.287
H -2.428 0.337 2.197
C 0.750 0.515 2.986
H 0.361 1.533 2.944
C 0.249 0.910 -2.612
H 1.814 0.549 2.751
Si -0.172 -0.622 1.828

Structure: C[Si](C)(C)c1ccc([SiH3])cc1

16
C5H9BrO
Br 0.893 -2.284 1.196
H 1.448 1.286 -0.130
O -0.978 0.853 0.818
H 1.279 -1.418 -1.648
C -0.460 0.272 -0.356
C -2.386 0.825 0.828
H 2.758 -0.353 -1.548
H -2.799 1.370 -0.027
H -0.796 0.836 -1.235
H -2.759 -0.203 0.802
H 2.668 -0.540 0.975
H -0.817 -0.759 -0.462
C 1.837 -0.681 -1.089
C 1.031 0.298 -0.271
H -2.714 1.301 1.747
C 1.795 -0.800 0.400

Structure: COC[C@@H]1C[C@@H]1Br

16
C5H9BrO
H -1.472 -2.146 -1.426
C 0.249 0.380 1.138
H 0.822 -1.540 0.380
C 0.990 1.511 0.511
O -0.293 -0.497 -1.002
H -0.714 2.308 1.674
H -0.763 -1.275 -2.805
C -0.460 1.677 0.837
H 0.467 0.193 2.180
H 1.281 1.431 -0.523
H -0.904 -1.382 0.755
H -1.138 1.696 -0.003
Br 2.295 2.452 1.542
C -0.036 -0.857 0.336
H 0.257 -2.327 -1.800
C -0.582 -1.626 -1.794

Structure: COC[C@@H]1C[C@H]1Br

26
C9H15NO
C -0.438 2.059 -1.493
H 0.939 1.901 1.062
O -0.159 0.733 -1.958
H 0.544 -1.963 -1.341
H -0.988 -2.737 -0.070
C 0.433 -2.235 1.290
C -0.030 1.403 0.981
H 0.861 -3.223 1.119
H -0.495 1.407 1.969
N -0.933 -2.178 0.768
C -1.205 -0.772 0.434
H -1.195 2.463 -2.161
H 1.584 0.869 -0.915
H -1.763 -0.709 -0.500
H 0.420 -2.055 2.368
C 1.261 -1.233 -0.970
C 0.129 0.022 0.380
H 0.474 2.658 -1.602
C -0.927 2.143 -0.035
H -1.825 -0.331 1.218
H -1.006 3.202 0.218
H -1.935 1.729 0.021
H 2.232 -1.410 -1.425
C 1.181 -1.113 0.593
H 2.121 -0.823 1.057
C 0.720 0.194 -1.007

Structure: C1CO[C@@H]2C[C@@H]3CNC[C@@]32C1